## Bond dissociation enthalpies (computed, gas phase, 298.15 K, from a machine-learned potential, ±0.018 eV)

### CN=CCF

{"bond": "C-F", "radicals_formed": "[CH2]C=NC + [F] (fluorine atom)", "bond_dissociation_enthalpy_ev": 4.305}
{"bond": "C-H", "radicals_formed": "CN=[C]CF + [H] (hydrogen atom)", "bond_dissociation_enthalpy_ev": 4.237}
{"bond": "C-C", "radicals_formed": "[CH]=NC + [CH2]F", "bond_dissociation_enthalpy_ev": 3.891}
{"bond": "C-H", "radicals_formed": "[CH2]N=CCF + [H] (hydrogen atom)", "bond_dissociation_enthalpy_ev": 3.850}
{"bond": "C-H", "radicals_formed": "CN=C[CH]F + [H] (hydrogen atom)", "bond_dissociation_enthalpy_ev": 3.786}
{"bond": "C-N", "radicals_formed": "[CH3] (methyl radical) + [N]=CCF", "bond_dissociation_enthalpy_ev": 3.283}

### CN=CCN

{"bond": "N-H", "radicals_formed": "CN=CC[NH] + [H] (hydrogen atom)", "bond_dissociation_enthalpy_ev": 4.339}
{"bond": "C-H", "radicals_formed": "CN=[C]CN + [H] (hydrogen atom)", "bond_dissociation_enthalpy_ev": 4.196}
{"bond": "C-H", "radicals_formed": "[CH2]N=CCN + [H] (hydrogen atom)", "bond_dissociation_enthalpy_ev": 3.884}
{"bond": "C-C", "radicals_formed": "[CH]=NC + [CH2]N", "bond_dissociation_enthalpy_ev": 3.603}
{"bond": "C-H", "radicals_formed": "CN=C[CH]N + [H] (hydrogen atom)", "bond_dissociation_enthalpy_ev": 3.294}
{"bond": "C-N", "radicals_formed": "[CH2]C=NC + [NH2] (amino radical)", "bond_dissociation_enthalpy_ev": 3.248}
{"bond": "C-N", "radicals_formed": "[CH3] (methyl radical) + [N]=CCN", "bond_dissociation_enthalpy_ev": 3.239}

### CN=CCOC

{"bond": "C-H", "radicals_formed": "CN=[C]COC + [H] (hydrogen atom)", "bond_dissociation_enthalpy_ev": 4.204}
{"bond": "C-H", "radicals_formed": "[CH2]OCC=NC + [H] (hydrogen atom)", "bond_dissociation_enthalpy_ev": 4.176}
{"bond": "C-H", "radicals_formed": "[CH2]N=CCOC + [H] (hydrogen atom)", "bond_dissociation_enthalpy_ev": 3.853}
{"bond": "C-C", "radicals_formed": "[CH]=NC + [CH2]OC", "bond_dissociation_enthalpy_ev": 3.689}
{"bond": "C-O", "radicals_formed": "CN=CC[O] + [CH3] (methyl radical)", "bond_dissociation_enthalpy_ev": 3.618}
{"bond": "C-H", "radicals_formed": "CN=C[CH]OC + [H] (hydrogen atom)", "bond_dissociation_enthalpy_ev": 3.573}
{"bond": "C-N", "radicals_formed": "[CH3] (methyl radical) + COCC=[N]", "bond_dissociation_enthalpy_ev": 3.219}
{"bond": "C-O", "radicals_formed": "[CH2]C=NC + C[O] (methoxy radical)", "bond_dissociation_enthalpy_ev": 3.156}

### CN=CCl

{"bond": "C-H", "radicals_formed": "CN=[C]Cl + [H] (hydrogen atom)", "bond_dissociation_enthalpy_ev": 4.324}
{"bond": "C-H", "radicals_formed": "[CH2]N=CCl + [H] (hydrogen atom)", "bond_dissociation_enthalpy_ev": 3.843}
{"bond": "C-Cl", "radicals_formed": "[CH]=NC + [Cl] (chlorine atom)", "bond_dissociation_enthalpy_ev": 3.753}
{"bond": "C-N", "radicals_formed": "[CH3] (methyl radical) + [N]=CCl", "bond_dissociation_enthalpy_ev": 3.467}

### CN=COC(C)=O

{"bond": "C-H", "radicals_formed": "CN=[C]OC(C)=O + [H] (hydrogen atom)", "bond_dissociation_enthalpy_ev": 4.438}
{"bond": "C-H", "radicals_formed": "[CH2]C(=O)OC=NC + [H] (hydrogen atom)", "bond_dissociation_enthalpy_ev": 4.264}
{"bond": "C-C", "radicals_formed": "CN=CO[C]=O + [CH3] (methyl radical)", "bond_dissociation_enthalpy_ev": 4.097}
{"bond": "C-O", "radicals_formed": "[CH]=NC + CC([O])=O", "bond_dissociation_enthalpy_ev": 3.982}
{"bond": "C-H", "radicals_formed": "[CH2]N=COC(C)=O + [H] (hydrogen atom)", "bond_dissociation_enthalpy_ev": 3.865}
{"bond": "C-O", "radicals_formed": "CN=C[O] + C[C]=O (acetyl radical)", "bond_dissociation_enthalpy_ev": 3.572}
{"bond": "C-N", "radicals_formed": "[CH3] (methyl radical) + CC(=O)OC=[N]", "bond_dissociation_enthalpy_ev": 3.491}

### CN=COC(F)(F)F

{"bond": "C-F", "radicals_formed": "CN=CO[C](F)F + [F] (fluorine atom)", "bond_dissociation_enthalpy_ev": 5.501}
{"bond": "C-O", "radicals_formed": "[CH]=NC + [O]C(F)(F)F", "bond_dissociation_enthalpy_ev": 4.411}
{"bond": "C-H", "radicals_formed": "CN=[C]OC(F)(F)F + [H] (hydrogen atom)", "bond_dissociation_enthalpy_ev": 4.396}
{"bond": "C-H", "radicals_formed": "[CH2]N=COC(F)(F)F + [H] (hydrogen atom)", "bond_dissociation_enthalpy_ev": 3.885}
{"bond": "C-O", "radicals_formed": "CN=C[O] + F[C](F)F", "bond_dissociation_enthalpy_ev": 3.786}
{"bond": "C-N", "radicals_formed": "[CH3] (methyl radical) + [N]=COC(F)(F)F", "bond_dissociation_enthalpy_ev": 3.585}